**Tautomers (computed, gas phase, 298.15 K, ±0.5 kcal/mol)**

tautomer A,tautomer B,ΔH (A to B) (kcal/mol),ΔG (A to B) (kcal/mol),B at equilibrium (%)
C=Cc1ncc(C(C)=O)cn1,C=Cc1ncc(C(=C)O)cn1,11.5,11.8,<1
CC(=O)OC(O)C(=O)OCN,C=C(O)OC(=O)C(O)OCN,30.1,30.6,<1
CC(=O)OC(O)C(=O)OCN,C=C(O)OC(O)C(=O)OCN,24.7,25.4,<1
CC(=O)OC(O)C(=O)OCN,CC(=O)OC(O)=C(O)OCN,29.8,30.3,<1
CC(=O)OC(O)C(=O)OCN,CC(=O)OC(=O)C(O)OCN,13.1,13.0,<1
CC(=O)NCN(C)C=O,C=C(O)NCN(C)C=O,25.7,27.2,<1
CC(=O)NCN(C)C=O,CC(O)=NCN(C)C=O,10.5,12.0,<1